Bond strengths of CSC(C)(C)Cc1ccccc1, computed (gas phase, 298.15 K, ±0.5 kcal/mol)

bond,radicals formed,bond dissociation enthalpy (kcal/mol)
C-S,[CH3] + CC(C)([S])Cc1ccccc1,73.5
C-S,C[S] + C[C](C)Cc1ccccc1,70.3
C-C,CS[C](C)Cc1ccccc1 + [CH3],82.4
C-C,CS[C](C)C + [CH2]c1ccccc1,70.3
C-C,[CH2]C(C)(C)SC + [c]1ccccc1,101.6
C-H,[CH2]SC(C)(C)Cc1ccccc1 + [H],93.6
C-H,[CH2]C(C)(Cc1ccccc1)SC + [H],100.7
C-H,CSC(C)(C)[CH]c1ccccc1 + [H],90.6
C-H,CSC(C)(C)Cc1[c]cccc1 + [H],112.1
C-H,CSC(C)(C)Cc1c[c]ccc1 + [H],112.5
C-H,CSC(C)(C)Cc1cc[c]cc1 + [H],112.8